## Computed proton affinities (isolated molecules, 298.15 K, from a machine-learned potential, ±0.5 kcal/mol)

### N#CC1CCNC(=O)C1

| ion formed | atom | proton affinity (kcal/mol) |
| --- | --- | --- |
| N#CC1CCNC(=[OH+])C1 | O | 209.8 |
| [NH+]#CC1CCNC(=O)C1 | N | 187.0 |

### N#CN1CCCCC1=O

| ion formed | atom | proton affinity (kcal/mol) |
| --- | --- | --- |
| N#CN1CCCCC1=[OH+] | O | 199.8 |
| [NH+]#CN1CCCCC1=O | N | 198.9 |